Geometry, calculated (gas phase, Å, at the energy minimum)

O=C(O)[C@H]1NCC[C@H]1/C=N\O, C6H10N2O3:

Rotational constants (GHz): 1.671, 0.871, 0.633

21
O=C(O)[C@H]1NCC[C@H]1/C=N\O C6H10N2O3
H 0.2135 -0.8816 1.9415
O 0.5913 -2.9029 0.2591
C 0.0628 0.9786 -0.7962
C 0.5372 -0.5946 0.9418
H 0.5371 2.3731 0.7710
H -0.6345 1.6818 -1.2414
H -3.9211 0.6902 -1.1140
C 1.1684 -1.8500 0.3258
C -0.6418 -0.0235 0.1265
O -3.0316 0.6344 -0.7591
H 2.6121 -0.7390 0.1285
H 1.7568 0.7719 1.9143
O 2.4101 -1.6694 -0.1179
H 0.5876 0.4492 -1.5936
C -1.5327 -0.9910 -0.5846
H -1.2208 -2.0101 -0.7632
N -2.6950 -0.7063 -1.0305
H -1.2635 0.5539 0.8137
C 1.0493 1.6284 0.1570
N 1.5329 0.4948 0.9712
H 1.8818 2.1120 -0.3498

O=C(O)[C@H]1NCC[C@@H]1/C=N\O, C6H10N2O3:

Rotational constants (GHz): 1.733, 0.866, 0.741

21
O=C(O)[C@H]1NCC[C@@H]1/C=N\O C6H10N2O3
H -0.0541 0.7351 -3.3433
H -1.1468 -0.9590 -0.8385
O -2.1820 -1.1355 1.8982
H -0.1178 1.0787 2.1192
H 2.1716 -1.6651 -1.3750
H -2.3547 -0.2299 1.5687
H 2.0404 1.0549 0.9837
H 1.2948 1.5643 -0.5363
C -0.7069 -0.5881 0.0853
O -0.6113 -2.6254 1.3616
N -1.2252 0.7500 0.3800
H 1.2642 -1.1691 0.7383
C 1.3988 -0.9079 -1.3358
H -1.3819 1.2231 -0.5010
C 1.1495 0.9717 0.3646
C -1.1393 -1.5623 1.1821
O 0.0671 0.5101 -2.4183
N 1.0829 -0.4697 -2.4927
C -0.1218 1.4222 1.0826
H -0.2702 2.4990 1.0834
C 0.8426 -0.4972 -0.0067

COP(=O)(OC)OCC(C)(C)C, C7H17O4P:

Rotational constants (GHz): 1.344, 0.476, 0.420

29
COP(=O)(OC)OCC(C)(C)C C7H17O4P
H 3.3809 0.2973 -1.2191
C 2.9898 -0.7207 -1.1867
C 2.3362 -0.4453 1.2088
H 1.5317 -0.5133 1.9392
H -1.6784 4.2835 0.4052
H -2.7133 -1.7263 0.7828
H 2.7132 0.5787 1.2112
H 3.8068 -1.3854 -0.9063
H 2.6625 -0.9935 -2.1910
H -4.1383 -0.9718 1.5313
C 1.8470 -0.8402 -0.1813
H 3.1452 -1.1044 1.5249
H 0.4993 -2.3748 0.5450
O -2.6708 0.3345 1.0296
C 0.7548 0.1122 -0.6378
H 2.1102 -2.9622 0.1219
H -3.1171 3.2753 0.6738
C 1.3176 -2.2710 -0.1659
O -2.1194 0.7719 -1.4359
P -1.6555 0.8509 -0.0548
H -3.8639 -0.8119 -0.2241
H 0.9542 -2.5626 -1.1524
H 1.1276 1.1389 -0.6498
C -3.3905 -0.8745 0.7524
C -2.1854 3.3690 0.1195
O -1.3024 2.2924 0.4625
O -0.3543 0.0398 0.2804
H -2.3854 3.3630 -0.9490
H 0.3976 -0.1495 -1.6346